Relaxed molecules: calculated positions (bohr); atoms in the order of the SMILES, hydrogens last

atom	x (bohr)	y (bohr)	z (bohr)
C1	-3.815	4.999	-3.335
C2	-2.435	2.661	-2.507
C3	-0.221	1.901	-3.727
C4	1.029	-0.290	-3.023
C5	0.125	-1.767	-1.030
C6	1.472	-4.074	-0.261
C7	2.117	-4.725	2.100
C8	1.855	-3.173	4.418
O9	1.370	-4.145	6.433
C10	2.353	-0.317	4.347
C11	4.445	0.402	2.700
N12	6.117	0.951	1.405
C13	-2.101	-1.033	0.177
C14	-3.358	1.157	-0.552
H15	-5.077	5.679	-1.863
H16	-4.950	4.615	-5.012
H17	-2.498	6.506	-3.810
H18	0.531	3.047	-5.246
H19	2.756	-0.831	-3.974
H20	1.925	-5.399	-1.759
H21	2.914	-6.576	2.454
H22	0.654	0.656	3.709
H23	2.750	0.265	6.279
H24	-2.865	-2.198	1.674
H25	-5.086	1.694	0.402

SMILES: Cc1ccc(/C=C\C(=O)CC#N)cc1

atom	x (bohr)	y (bohr)	z (bohr)
C1	2.185	0.157	4.593
C2	0.183	-0.454	2.634
C3	0.881	-2.658	0.891
C4	-0.769	-2.327	-1.487
C5	-1.889	0.366	-1.307
C6	-1.957	1.777	-3.830
C7	0.571	2.106	-4.902
N8	2.593	2.337	-5.701
C9	-0.338	1.667	0.751
H10	1.635	1.765	5.754
H11	2.517	-1.445	5.844
H12	3.969	0.620	3.669
H13	-1.591	-0.908	3.598
H14	2.876	-2.487	0.388
H15	0.631	-4.490	1.790
H16	0.363	-2.537	-3.197
H17	-2.272	-3.731	-1.582
H18	-3.844	0.237	-0.659
H19	-3.101	0.751	-5.203
H20	-2.801	3.643	-3.597
H21	-1.305	3.286	1.584
H22	1.460	2.328	-0.031

SMILES: C[C@@H]1CC[C@H](CC#N)C1